Calculated positions (nm) and forces (kJ/mol/nm, ±9), distorted molecules. Atoms in the order of the SMILES, hydrogens last

CN(C)/N=C/C=C\C(C)(C)C:

Energy above the relaxed shape: 206.4 kJ/mol

29
positions, forces
C 0.0068 -0.1883 0.2504 1069 -2225 746
N 0.1485 -0.1557 0.2347 -3480 1663 -353
C 0.2318 -0.2610 0.2718 3436 -269 -2293
N 0.1803 -0.0856 0.1229 1366 -1264 405
C 0.0910 -0.0324 0.0462 -1549 -1582 3452
C 0.1389 0.0338 -0.0618 316 4334 -5358
C 0.0663 0.1152 -0.1530 220 -2279 1465
C -0.0914 0.1338 -0.1579 3770 1543 2085
C -0.1648 0.0105 -0.1706 1352 -4508 680
C -0.1101 0.2247 -0.2707 -6645 -4501 -3043
C -0.1303 0.2056 -0.0283 -1710 -850 1061
H -0.0054 -0.2407 0.3466 255 -198 -469
H -0.0331 -0.2519 0.1691 244 170 156
H -0.0551 -0.1077 0.2645 -1158 2229 -154
H 0.2201 -0.3523 0.2045 133 812 790
H 0.3367 -0.2157 0.2537 -1263 -1202 417
H 0.2205 -0.2862 0.3738 -191 -262 936
H -0.0152 -0.0340 0.0772 637 19 -624
H 0.2480 0.0372 -0.0826 -824 -399 544
H 0.1230 0.1593 -0.2362 -263 -131 475
H -0.1429 -0.0695 -0.0890 -508 1726 -644
H -0.1293 -0.0528 -0.2528 -277 552 -536
H -0.2680 0.0240 -0.1764 -1683 235 -150
H -0.0940 0.1777 -0.3692 552 -268 391
H -0.0697 0.3110 -0.2764 3079 5586 450
H -0.2260 0.2448 -0.2884 1813 -147 746
H -0.1199 0.1423 0.0671 237 1010 -1448
H -0.2392 0.2292 -0.0324 466 -181 -59
H -0.0828 0.3011 -0.0208 606 388 329

COC[C@H](N)C(=O)NCCO:

Energy above the relaxed shape: 1033.6 kJ/mol

25
positions, forces
C 0.3427 -0.1388 0.1931 14824 -2922 -1067
O 0.2283 -0.1450 0.1983 -20888 1226 -2770
C 0.1573 -0.0470 0.0757 8593 -806 -60
C 0.0216 -0.0409 0.0688 -3119 -9632 5295
N -0.0404 -0.1839 0.0469 408 -169 -2627
C -0.0373 0.0356 -0.0228 -5106 2790 -3754
O 0.0067 0.1481 -0.0255 364 2172 -1311
N -0.1569 -0.0068 -0.0827 5601 14583 -2442
C -0.2161 0.0949 -0.1914 -2131 -4079 -1520
C -0.2889 0.2176 -0.1480 11001 -5158 11960
O -0.1896 0.3156 -0.1290 4284 2553 1646
H 0.3738 -0.0379 0.2184 1940 200 -83
H 0.3538 -0.2257 0.2699 2315 1347 -365
H 0.3875 -0.1918 0.0867 -49 1643 2002
H 0.2276 -0.0801 -0.0235 -2152 697 2505
H 0.1889 0.0510 0.1090 826 177 -87
H -0.0205 -0.0170 0.1683 203 242 -341
H -0.0209 -0.2640 0.1013 546 60 2211
H 0.0024 -0.2284 -0.0390 -558 1379 439
H -0.1900 -0.0855 -0.0788 -3848 -10153 624
H -0.3077 0.0239 -0.2303 2246 1367 262
H -0.1526 0.1334 -0.2782 -57 -1448 1270
H -0.3075 0.1906 -0.0456 -2563 181 232
H -0.3339 0.2473 -0.2170 -8092 4315 -9356
H -0.0926 0.2980 -0.0671 -4587 -564 -2660

CC(=O)C/C=N/C(=O)COC(F)(F)F:

Energy above the relaxed shape: 103.2 kJ/mol

22
positions, forces
C -0.0886 -0.3384 0.1342 -2042 -434 -1410
C -0.0994 -0.1878 0.1389 4183 -975 -1714
O -0.1931 -0.1207 0.1130 -1799 583 257
C 0.0458 -0.1258 0.1483 -875 -251 -916
C 0.0440 0.0158 0.1043 -554 1063 1026
N 0.1329 0.0634 0.0279 322 -333 -203
C 0.1328 0.1987 0.0007 395 1296 -551
O 0.1502 0.2885 0.0798 -24 -426 400
C 0.1267 0.2361 -0.1466 -1064 215 787
O 0.0504 0.1431 -0.2182 2420 -1939 -1609
C -0.0747 0.1547 -0.2268 -4311 1648 -2562
F -0.1315 0.1708 -0.1117 -981 -340 1975
F -0.1165 0.2685 -0.2971 889 -506 225
F -0.1400 0.0555 -0.2956 1638 441 1113
H -0.0413 -0.3806 0.2173 821 -315 1383
H -0.1940 -0.3711 0.1364 480 -380 -263
H -0.0344 -0.3827 0.0439 -810 1101 921
H 0.1243 -0.1837 0.0925 -934 406 493
H 0.0637 -0.1349 0.2527 638 230 1022
H -0.0344 0.0863 0.1448 536 -984 -315
H 0.2199 0.2376 -0.1934 1635 -398 -356
H 0.0907 0.3366 -0.1604 -563 298 297